Heats of reaction, computed (gas phase, 298.15 K, from a machine-learned potential, ±0.03 eV)

reaction: type; reaction enthalpy (eV); Gibbs energy of reaction (eV); log10 K
CC(=O)Oc1nc(O)cc(S(=O)(=O)CCl)n1 + Cl = CC(=O)Oc1nc(O)cc(S(C)(=O)=O)n1 + ClCl: reverse of the chlorination of a saturated carbon; 0.969; 0.931; -15.7
CC(=O)O + CS(=O)(=O)c1cc(O)nc(O)n1 = CC(=O)Oc1nc(O)cc(S(C)(=O)=O)n1 + O: reverse of the hydrolysis of the C(=O)-O bond; 0.338; 0.386; -6.5
CC(=O)Oc1nc(O)c([N+](=O)[O-])c(S(C)(=O)=O)n1 + O = CC(=O)Oc1nc(O)cc(S(C)(=O)=O)n1 + O[N+](=O)[O-]: reverse of the nitration of the aromatic ring with nitric acid; 0.725; 0.619; -10.5
CC + CS(=O)(=O)c1cc(O)nc(OC=O)n1 = CC(=O)Oc1nc(O)cc(S(C)(=O)=O)n1 + C: reverse of the exchange of groups with methane; -0.480; -0.467; 7.9
CS(=O)(=O)c1cc(O)nc(OC(=O)CCl)n1 + Cl = CC(=O)Oc1nc(O)cc(S(C)(=O)=O)n1 + ClCl: reverse of the chlorination of a saturated carbon; 0.960; 0.919; -15.5
CC(=O)Oc1nc(O)c(Cl)c(S(C)(=O)=O)n1 + Cl = CC(=O)Oc1nc(O)cc(S(C)(=O)=O)n1 + ClCl: reverse of the chlorination of the aromatic ring; 0.891; 0.860; -14.5
CC(C)c1nc(-c2ccccc2)cc(C(C)(O)O)n1 = CC(=O)c1cc(-c2ccccc2)nc(C(C)C)n1 + O: reverse of the hydration of the carbonyl group; 0.245; -0.278; 4.7
CC(C)c1nc(-c2ccccc2)cc(C(C)O)n1 = CC(=O)c1cc(-c2ccccc2)nc(C(C)C)n1 + [H][H]: reverse of the hydrogenation of the C=O bond; 0.672; 0.274; -4.6
CC + CCc1nc(C(C)=O)cc(-c2ccccc2)n1 = CC(=O)c1cc(-c2ccccc2)nc(C(C)C)n1 + C: reverse of the exchange of groups with methane; -0.188; -0.137; 2.3
CC(C)c1nc(C(=O)CCl)cc(-c2ccccc2)n1 + Cl = CC(=O)c1cc(-c2ccccc2)nc(C(C)C)n1 + ClCl: reverse of the chlorination of a saturated carbon; 1.046; 1.013; -17.1
CC(C)c1nc(-c2ccccc2)cc(C(C)(O)C#N)n1 = CC(=O)c1cc(-c2ccccc2)nc(C(C)C)n1 + C#N: reverse of the addition of hydrogen cyanide to the carbonyl group; 0.469; -0.048; 0.8
CC(=O)c1nc(C(C)C)nc(-c2ccccc2)c1[N+](=O)[O-] + O = CC(=O)c1cc(-c2ccccc2)nc(C(C)C)n1 + O[N+](=O)[O-]: reverse of the nitration of the aromatic ring with nitric acid; 0.794; 0.717; -12.1
CC=O + Cc1cc(-c2ccccc2)nc(C(C)C)n1 = CC(=O)c1cc(-c2ccccc2)nc(C(C)C)n1 + C: reverse of the exchange of groups with methane; -0.353; -0.232; 3.9
CC(=O)c1cc(-c2ccccc2Cl)nc(C(C)C)n1 + Cl = CC(=O)c1cc(-c2ccccc2)nc(C(C)C)n1 + ClCl: reverse of the chlorination of the aromatic ring; 1.142; 1.107; -18.7
CC + N#Cc1cc(C=O)nc(CN)n1 = CC(=O)c1cc(C#N)nc(CN)n1 + C: reverse of the exchange of groups with methane; -0.469; -0.437; 7.4
CC(=O)c1cc(C(N)=O)nc(CN)n1 = CC(=O)c1cc(C#N)nc(CN)n1 + O: reverse of the addition of water to the C≡N bond; 1.081; 0.584; -9.9
N#Cc1cc(C(=O)CCl)nc(CN)n1 + Cl = CC(=O)c1cc(C#N)nc(CN)n1 + ClCl: reverse of the chlorination of a saturated carbon; 1.002; 0.962; -16.3
CC(=NO)c1cc(C#N)nc(CN)n1 + O = CC(=O)c1cc(C#N)nc(CN)n1 + NO: reverse of the oxime formation; 0.578; 0.511; -8.6
CC(O)(C#N)c1cc(C#N)nc(CN)n1 = CC(=O)c1cc(C#N)nc(CN)n1 + C#N: reverse of the addition of hydrogen cyanide to the carbonyl group; 0.413; -0.099; 1.7
CN=C(C)c1cc(C#N)nc(CN)n1 + O = CC(=O)c1cc(C#N)nc(CN)n1 + CN: reverse of the imine formation with methylamine; 0.163; 0.120; -2.0
COC(C)(O)c1cc(C#N)nc(CN)n1 = CC(=O)c1cc(C#N)nc(CN)n1 + CO: reverse of the addition of methanol to the carbonyl group; 0.425; -0.173; 2.9
CC(O)c1cc(C(C)(C)C)ncn1 = CC(=O)c1cc(C(C)(C)C)ncn1 + [H][H]: reverse of the hydrogenation of the C=O bond; 0.674; 0.275; -4.6
CC(=NO)c1cc(C(C)(C)C)ncn1 + O = CC(=O)c1cc(C(C)(C)C)ncn1 + NO: reverse of the oxime formation; 0.520; 0.452; -7.6
CC + CC(C)(C)c1cc(C=O)ncn1 = CC(=O)c1cc(C(C)(C)C)ncn1 + C: reverse of the exchange of groups with methane; -0.449; -0.418; 7.1
CC(=O)c1cc(C(C)(C)CCl)ncn1 + Cl = CC(=O)c1cc(C(C)(C)C)ncn1 + ClCl: reverse of the chlorination of a saturated carbon; 1.250; 1.217; -20.6
CC(C)(C)c1cc(C(C)(O)O)ncn1 = CC(=O)c1cc(C(C)(C)C)ncn1 + O: reverse of the hydration of the carbonyl group; 0.242; -0.280; 4.7
CC(=O)c1cc(C(C)(C)C)nc(Cl)n1 + Cl = CC(=O)c1cc(C(C)(C)C)ncn1 + ClCl: reverse of the chlorination of the aromatic ring; 1.306; 1.282; -21.7
COC(C)(O)c1cc(C(C)(C)C)ncn1 = CC(=O)c1cc(C(C)(C)C)ncn1 + CO: reverse of the addition of methanol to the carbonyl group; 0.438; -0.155; 2.6
CC(=O)c1ncnc(C(C)(C)C)c1Cl + Cl = CC(=O)c1cc(C(C)(C)C)ncn1 + ClCl: reverse of the chlorination of the aromatic ring; 0.810; 0.788; -13.3
CN=C(C)c1cc(C(C)C)nc(N)n1 + O = CC(=O)c1cc(C(C)C)nc(N)n1 + CN: reverse of the imine formation with methylamine; 0.078; 0.032; -0.5
CC(C)c1cc(C(C)(O)O)nc(N)n1 = CC(=O)c1cc(C(C)C)nc(N)n1 + O: reverse of the hydration of the carbonyl group; 0.245; -0.277; 4.7
COC(C)(O)c1cc(C(C)C)nc(N)n1 = CC(=O)c1cc(C(C)C)nc(N)n1 + CO: reverse of the addition of methanol to the carbonyl group; 0.444; -0.150; 2.5
CC(=O)c1nc(N)nc(C(C)C)c1Cl + Cl = CC(=O)c1cc(C(C)C)nc(N)n1 + ClCl: reverse of the chlorination of the aromatic ring; 0.968; 0.943; -15.9
CC(=O)c1nc(N)nc(C(C)C)c1[N+](=O)[O-] + O = CC(=O)c1cc(C(C)C)nc(N)n1 + O[N+](=O)[O-]: reverse of the nitration of the aromatic ring with nitric acid; 0.920; 0.858; -14.5
CC(=NO)c1cc(C(C)C)nc(N)n1 + O = CC(=O)c1cc(C(C)C)nc(N)n1 + NO: reverse of the oxime formation; 0.514; 0.445; -7.5
CC(C)c1cc(C(C)(O)C#N)nc(N)n1 = CC(=O)c1cc(C(C)C)nc(N)n1 + C#N: reverse of the addition of hydrogen cyanide to the carbonyl group; 0.482; -0.028; 0.5
CC(=O)c1cc(C(C)(C)Cl)nc(N)n1 + Cl = CC(=O)c1cc(C(C)C)nc(N)n1 + ClCl: reverse of the chlorination of a saturated carbon; 1.296; 1.248; -21.1
NC(=O)c1cc(C(=O)CCl)nc(S)n1 + Cl = CC(=O)c1cc(C(N)=O)nc(S)n1 + ClCl: reverse of the chlorination of a saturated carbon; 1.013; 0.973; -16.4
CC(=O)c1nc(S)nc(C(N)=O)c1Cl + Cl = CC(=O)c1cc(C(N)=O)nc(S)n1 + ClCl: reverse of the chlorination of the aromatic ring; 0.737; 0.718; -12.1
CC(O)(O)c1cc(C(N)=O)nc(S)n1 = CC(=O)c1cc(C(N)=O)nc(S)n1 + O: reverse of the hydration of the carbonyl group; 0.253; -0.268; 4.5
CN=C(C)c1cc(C(N)=O)nc(S)n1 + O = CC(=O)c1cc(C(N)=O)nc(S)n1 + CN: reverse of the imine formation with methylamine; 0.133; 0.093; -1.6
COC(C)(O)c1cc(C(N)=O)nc(S)n1 = CC(=O)c1cc(C(N)=O)nc(S)n1 + CO: reverse of the addition of methanol to the carbonyl group; 0.453; -0.137; 2.3
CC(=NO)c1cc(C(N)=O)nc(S)n1 + O = CC(=O)c1cc(C(N)=O)nc(S)n1 + NO: reverse of the oxime formation; 0.567; 0.501; -8.5
CC(=O)c1nc(S)nc(C(N)=O)c1[N+](=O)[O-] + O = CC(=O)c1cc(C(N)=O)nc(S)n1 + O[N+](=O)[O-]: reverse of the nitration of the aromatic ring with nitric acid; 0.642; 0.563; -9.5
CC(O)c1cc(C(N)=O)nc(S)n1 = CC(=O)c1cc(C(N)=O)nc(S)n1 + [H][H]: reverse of the hydrogenation of the C=O bond; 0.721; 0.326; -5.5